Computed reaction energies (isolated molecules, 298.15 K, from a machine-learned potential, ±0.03 eV)

reaction: type; heat of reaction (eV); Gibbs energy of reaction (eV)
- OCN1CCOC(O)C1 → OCN1C=COCC1 + O (water): loss of water; 0.524; -0.001
- OCN1CCOC(O)C1 → O=CN1CCOC(O)C1 + [H][H] (hydrogen): loss of hydrogen from the alcohol; 0.097; -0.292
- OCN1CCOC(O)C1 → O=C1CN(CO)CCO1 + [H][H] (hydrogen): loss of hydrogen from the alcohol; 0.395; -0.015
- OCN1CCOC(O)C1 + ClCl (chlorine) → OCN1CCOC(O)C1Cl + Cl (hydrogen chloride): chlorination of a saturated carbon; -1.532; -1.503
- OCN1CCOC(O)C1 + ClCl (chlorine) → OCN1CCOC(O)(Cl)C1 + Cl (hydrogen chloride): chlorination of a saturated carbon; -1.501; -1.482
- OCN1CCOC(c2ccccc2)C1 + ClCl (chlorine) → OCN1CCOC(c2ccccc2)C1Cl + Cl (hydrogen chloride): chlorination of a saturated carbon; -1.495; -1.450
- OCN1CCOC(c2ccccc2)C1 + O[N+](=O)[O-] (nitric acid) → O=[N+]([O-])c1ccc(C2CN(CO)CCO2)cc1 + O (water): nitration of the aromatic ring with nitric acid; -1.338; -1.271
- OCN1CCOC(c2ccccc2)C1 + O[N+](=O)[O-] (nitric acid) → O=[N+]([O-])c1ccccc1C1CN(CO)CCO1 + O (water): nitration of the aromatic ring with nitric acid; -1.210; -1.126
- OCN1CCOC(c2ccccc2)C1 → O=CN1CCOC(c2ccccc2)C1 + [H][H] (hydrogen): loss of hydrogen from the alcohol; 0.096; -0.285
- OCN1CCOC(c2ccccc2)C1 + ClCl (chlorine) → OCN1CC(Cl)OC(c2ccccc2)C1 + Cl (hydrogen chloride): chlorination of a saturated carbon; -1.400; -1.375
- OCN1CCOC(c2ccccc2)C1 + ClCl (chlorine) → OCN1CCOC(c2ccccc2Cl)C1 + Cl (hydrogen chloride): chlorination of the aromatic ring; -1.284; -1.245
- OCN1CCOC(c2ccccc2)C1 + ClCl (chlorine) → OCN1CCOC(c2ccc(Cl)cc2)C1 + Cl (hydrogen chloride): chlorination of the aromatic ring; -1.169; -1.152
- OCN1CCOCC1 + ClCl (chlorine) → OCN1CCOCC1Cl + Cl (hydrogen chloride): chlorination of a saturated carbon; -1.531; -1.497
- OCN1CCOCC1 + ClCl (chlorine) → OC(Cl)N1CCOCC1 + Cl (hydrogen chloride): chlorination of a saturated carbon; -1.574; -1.554
- OCN1CCOCC1 → O=CN1CCOCC1 + [H][H] (hydrogen): loss of hydrogen from the alcohol; 0.092; -0.293
- ON1CCOC(Br)C1 + ClCl (chlorine) → ON1CC(Cl)OC(Br)C1 + Cl (hydrogen chloride): chlorination of a saturated carbon; -1.356; -1.328
- ON1CCOC(Br)C1 + Cl (hydrogen chloride) → ON1CCOC(Cl)C1 + Br (hydrogen bromide): exchange of bromine for chlorine; -0.030; -0.025
- ON1CCOC(Br)C1 + ClCl (chlorine) → ON1CCOC(Cl)(Br)C1 + Cl (hydrogen chloride): chlorination of a saturated carbon; -1.263; -1.223
- ON1CCOC(Br)C1 + N (ammonia) → NC1CN(O)CCO1 + Br (hydrogen bromide): exchange of bromine for amino; -0.147; -0.116
- ON1CCOC(Br)C1 → ON1C=COCC1 + Br (hydrogen bromide): loss of hydrogen bromide; 0.620; 0.142